# Computed geometry of CCOc1cc(C(=O)OC/C=N\O)cc(Cl)c1C/C=N\O, C13H15ClN2O5 (gas phase, Å, at the energy minimum)

36
C13H15ClN2O5
C 0.086 -1.541 -3.711
C -0.088 -1.202 -2.253
O 0.273 0.168 -2.097
C 0.186 0.708 -0.856
C -0.226 0.007 0.268
C -0.278 0.668 1.497
C -0.714 -0.026 2.737
O -0.803 0.499 3.818
O -1.003 -1.324 2.524
C -1.430 -2.031 3.693
C -1.637 -3.449 3.278
N -2.051 -4.373 4.050
O -2.281 -3.858 5.334
C 0.079 2.002 1.604
C 0.495 2.678 0.462
Cl 0.953 4.340 0.638
C 0.555 2.065 -0.785
C 1.008 2.755 -2.037
C 2.365 2.285 -2.478
N 2.980 2.691 -3.518
O 2.206 3.641 -4.207
H -0.547 -0.906 -4.326
H 1.121 -1.397 -4.014
H -0.188 -2.580 -3.885
H -1.124 -1.343 -1.934
H 0.555 -1.821 -1.623
H -0.506 -1.032 0.213
H -0.676 -1.955 4.476
H -2.347 -1.594 4.084
H -1.429 -3.746 2.260
H -2.582 -4.630 5.818
H 0.035 2.499 2.561
H 0.303 2.558 -2.846
H 1.035 3.834 -1.897
H 2.904 1.547 -1.899
H 2.772 3.863 -4.949

Rotational constants (GHz): 0.453, 0.122, 0.098